## Conformers, calculated (isolated molecules, atoms numbered as in the SMILES, hydrogens last, machine-learned potential, ±0.4 kJ/mol)

### O=C(OC1NCCCN1)[C@@]12CCCC[C@@H]1[C@@H](C(F)F)CC2

conformer	shape	energy above the lowest (kJ/mol)
1	O1-C2-O3-C4 -1°; C2-O3-C4-N5 -169°; O1-C2-C10-C11 18°; C15-C16-C17-F18 60°; O3 on C4 axial; C2 on C10 axial; C21 on C10 equatorial; C16 on C15 axial	0.00
2	O1-C2-O3-C4 1°; C2-O3-C4-N5 -168°; O1-C2-C10-C11 15°; C15-C16-C17-F18 60°; O3 on C4 axial; C2 on C10 axial; C21 on C10 equatorial; C16 on C15 axial	6.23
3	O1-C2-O3-C4 2°; C2-O3-C4-N5 170°; O1-C2-C10-C11 23°; C15-C16-C17-F18 -59°	18.02
4	O1-C2-O3-C4 0°; C2-O3-C4-N5 67°; O1-C2-C10-C11 30°; C15-C16-C17-F18 -59°	22.34
5	O1-C2-O3-C4 -2°; C2-O3-C4-N5 73°; O1-C2-C10-C11 -131°; C15-C16-C17-F18 63°; hydrogen bond N5-H···O1 2.29 Å	26.07

### O=C(OC1NCCCN1)[C@@]12CCCC[C@H]1[C@@H](C(F)F)CC2

conformer	shape	energy above the lowest (kJ/mol)
1	O1-C2-O3-C4 -4°; C2-O3-C4-N5 -167°; O1-C2-C10-C11 -129°; C15-C16-C17-F18 -67°	0.00
2	O1-C2-O3-C4 7°; C2-O3-C4-N5 -97°; O1-C2-C10-C11 115°; C15-C16-C17-F18 51°; O3 on C4 axial; C2 on C10 axial; C21 on C10 equatorial; C16 on C15 equatorial	4.16
3	O1-C2-O3-C4 6°; C2-O3-C4-N5 -75°; O1-C2-C10-C11 109°; C15-C16-C17-F18 -66°	13.80
4	O1-C2-O3-C4 0°; C2-O3-C4-N5 -145°; O1-C2-C10-C11 -59°; C15-C16-C17-F18 51°; O3 on C4 axial; C2 on C10 axial; C21 on C10 equatorial; C16 on C15 equatorial	21.02
5	O1-C2-O3-C4 8°; C2-O3-C4-N5 -153°; O1-C2-C10-C11 -107°; C15-C16-C17-F18 57°; O3 on C4 axial; C2 on C10 axial; C21 on C10 equatorial; C16 on C15 equatorial	27.25

### O=C(OC1NCCCN1)[C@@H]1CCN[C@@H]2NCOC[C@@H]21

conformer	shape	energy above the lowest (kJ/mol)
1	O1-C2-O3-C4 3°; C2-O3-C4-N5 164°; O1-C2-C10-C11 6°; O3 on C4 equatorial; C2 on C10 equatorial; N15 on C14 equatorial; C18 on C19 axial; N13 on C14 axial; C10 on C19 equatorial	0.00
2	O1-C2-O3-C4 -1°; C2-O3-C4-N5 169°; O1-C2-C10-C11 -154°; O3 on C4 equatorial; C2 on C10 equatorial; N15 on C14 equatorial; C18 on C19 axial; N13 on C14 axial; C10 on C19 equatorial; hydrogen bond N9-H···O1 2.27 Å	1.91
3	O1-C2-O3-C4 11°; C2-O3-C4-N5 87°; O1-C2-C10-C11 12°; O3 on C4 equatorial; C2 on C10 equatorial; N15 on C14 equatorial; C18 on C19 axial; N13 on C14 axial; C10 on C19 equatorial	3.71
4	O1-C2-O3-C4 -9°; C2-O3-C4-N5 150°; O1-C2-C10-C11 -155°; O3 on C4 equatorial; C2 on C10 equatorial; N15 on C14 equatorial; C18 on C19 axial; N13 on C14 axial; C10 on C19 equatorial	7.99